Computed positions (Å) and forces (eV/Å, ±0.009), distorted molecules. Atoms in the order of the SMILES, hydrogens last

# C=CC[C@H]1C=C1C1CCC1

Energy above the relaxed shape: 1.055 eV

24
positions, forces
C 2.205 -2.707 -0.601 3.166 0.303 -2.294
C 1.286 -1.782 -0.750 -0.488 1.139 -0.293
C 1.443 -0.515 -1.572 -0.937 0.146 0.923
C 1.476 0.713 -0.692 -1.232 0.881 1.563
C 1.013 2.054 -1.157 -0.705 -1.460 1.556
C 0.174 1.563 -0.299 0.604 -1.838 -0.369
C -1.075 1.404 0.481 -0.960 1.427 -1.944
C -1.000 0.899 1.891 -1.854 -2.312 -1.211
C -2.348 0.120 1.588 -0.659 0.991 0.778
C -2.117 0.189 0.097 2.435 3.383 2.779
H 3.214 -2.683 -1.192 -1.981 0.127 1.143
H 2.065 -3.558 -0.024 -0.292 -1.276 1.070
H 0.391 -1.911 -0.152 -0.218 0.252 -0.170
H 2.374 -0.495 -2.089 0.694 -0.501 -0.694
H 0.618 -0.364 -2.279 0.172 -0.294 0.000
H 2.176 0.672 0.155 0.131 -0.044 -0.583
H 1.214 2.862 -1.737 0.719 2.031 -1.629
H -1.637 2.381 0.440 0.389 -0.911 0.109
H -1.003 1.602 2.653 0.136 1.119 1.438
H -0.258 0.142 1.994 0.944 -0.253 0.223
H -3.226 0.717 1.882 0.333 -0.070 -0.137
H -2.521 -0.864 1.953 0.190 -0.784 0.688
H -2.883 0.420 -0.528 -2.095 0.572 -1.784
H -1.502 -0.543 -0.235 1.506 -2.626 -1.159

# C[S@](=O)CC(=O)/C=C(/O)CC#N

Energy above the relaxed shape: 10.899 eV

21
positions, forces
C -2.232 -0.358 -1.186 -2.040 -1.421 1.351
S -1.839 -1.826 -0.195 0.260 -1.406 2.844
O -1.957 -1.542 1.306 -0.330 0.324 -2.054
C 0.002 -2.100 -0.439 -6.857 5.131 -11.949
C 0.686 -0.844 -0.615 -8.791 -17.225 30.928
O 0.973 -0.312 -1.405 9.808 18.194 -27.277
C 0.798 -0.408 1.045 6.993 10.452 -11.915
C 1.241 1.045 1.113 -1.928 -7.345 -0.475
O 1.330 1.399 2.370 6.184 10.034 -4.709
C 1.731 2.102 0.074 -4.954 -10.407 -7.046
C 0.480 2.449 -0.719 4.828 0.328 2.691
N -0.401 2.988 -1.188 -2.471 0.804 -1.416
H -1.995 -0.613 -2.217 0.135 0.495 0.060
H -1.644 0.357 -0.642 -0.195 1.253 -0.523
H -3.414 -0.330 -1.012 2.729 0.419 -0.408
H -0.367 -2.674 -1.636 1.714 1.474 2.705
H 0.192 -2.840 0.039 2.930 -8.260 6.515
H 0.311 -0.828 1.692 -4.992 -4.520 7.291
H 0.901 0.872 2.836 -5.750 -7.357 6.645
H 2.538 1.415 -0.610 -2.467 2.074 1.365
H 2.291 2.500 0.678 5.197 6.959 5.376

# OCC/C=C/C=C\C=C/Br

Energy above the relaxed shape: 5.151 eV

21
positions, forces
O -2.296 -0.931 -2.150 0.845 -0.116 0.905
C -2.308 0.467 -2.368 -0.548 -1.224 -4.678
C -1.771 1.338 -1.372 3.203 -0.555 1.869
C -0.230 1.113 -1.084 -6.039 -0.581 1.650
C 0.096 0.470 0.025 7.160 1.730 -4.364
C 1.622 0.212 0.102 -14.634 -4.376 17.183
C 2.154 -0.369 1.174 -8.434 -0.285 3.298
C 1.376 -1.004 2.471 -1.150 3.046 -4.970
C 1.845 -1.588 3.529 6.082 1.713 -5.325
Br 3.722 -1.835 3.729 -0.396 -0.105 0.261
H -1.403 -1.174 -1.852 -0.488 0.080 -0.168
H -3.365 0.650 -2.634 0.474 0.321 0.348
H -1.718 0.672 -3.324 -0.737 -0.231 0.672
H -2.220 1.072 -0.474 -1.113 0.046 1.919
H -1.966 2.335 -1.608 -0.332 1.641 -0.378
H 0.356 1.351 -1.844 3.054 1.176 -2.870
H -0.617 0.136 0.593 -3.334 -1.791 3.717
H 2.094 0.377 -0.555 11.070 4.318 -15.760
H 3.042 -0.612 1.072 8.524 -2.180 -0.176
H 0.254 -0.865 2.401 1.428 -0.201 0.266
H 1.277 -1.800 4.232 -4.635 -2.426 6.599

# C=C(C)c1cc(S(C)(=O)=O)[nH]n1

Energy above the relaxed shape: 1.443 eV

22
positions, forces
C 2.966 0.528 1.084 -3.957 -0.435 -1.761
C 1.909 -0.222 1.518 -0.505 2.237 -1.758
C 1.950 -1.073 2.702 -0.227 -1.643 1.726
C 0.576 -0.080 0.846 1.398 0.326 0.618
C 0.233 0.737 -0.280 -0.278 -1.297 0.664
C -1.080 0.414 -0.428 -2.954 0.560 -1.724
S -2.370 0.952 -1.665 5.060 5.938 2.119
C -1.990 0.075 -3.006 0.997 -5.949 -1.984
O -3.617 0.662 -1.104 -2.069 -0.844 0.441
O -1.965 2.353 -2.008 -1.354 -2.989 0.732
N -1.510 -0.417 0.551 0.452 -0.562 0.295
N -0.452 -0.743 1.358 -0.951 -0.051 -0.525
H 2.899 1.181 0.174 0.295 -0.737 1.229
H 3.810 0.306 1.585 3.195 0.027 1.236
H 1.612 -2.136 2.414 0.563 1.529 0.688
H 2.984 -1.083 3.128 -0.814 -0.226 -0.359
H 1.256 -0.706 3.540 0.833 -0.532 -1.348
H 0.830 1.351 -0.916 0.143 0.207 -0.036
H -2.717 0.187 -3.784 -0.344 0.547 -0.426
H -0.951 0.096 -3.388 -0.676 0.884 0.473
H -2.076 -1.086 -2.737 -0.083 2.280 -0.260
H -2.440 -0.870 0.645 1.275 0.731 -0.042